# Bond dissociation enthalpies of C#CC1CC1C=C, computed (gas phase, 298.15 K, ±0.019 eV)

bond	radicals formed	bond dissociation enthalpy (eV)
C-C	[C]#C + C=CC1[CH]C1	5.804
C-H	[C]#CC1CC1C=C + [H] (hydrogen atom)	5.687
C-C	C#CC1[CH]C1 + [CH]=C (vinyl radical)	4.850
C-H	[CH]=CC1CC1C#C + [H] (hydrogen atom)	4.835
C-H	C#CC1[CH]C1C=C + [H] (hydrogen atom)	4.802
C-H	C#CC1CC1[C]=C + [H] (hydrogen atom)	4.654
C-H	C#C[C]1CC1C=C + [H] (hydrogen atom)	4.294
C-H	C#CC1C[C]1C=C + [H] (hydrogen atom)	4.194